Conformers (computed, gas phase, atoms numbered as in the SMILES, hydrogens last, ±0.1 kcal/mol)

O=C(NC1CCC1)N[C@]12CC[C@@H]1CCCS2

| conformer | shape | energy above the lowest (kcal/mol) |
| --- | --- | --- |
| 1 | O1-C2-N3-C4 8°; C2-N3-C4-C5 -157°; O1-C2-N8-C9 150°; C2-N8-C9-C10 -59°; N8 on C9 axial; C10 on C9 equatorial; C11 on C12 equatorial | 0.00 |
| 2 | O1-C2-N3-C4 7°; C2-N3-C4-C5 -76°; O1-C2-N8-C9 150°; C2-N8-C9-C10 -60°; N8 on C9 axial; C10 on C9 equatorial; C11 on C12 equatorial | 0.81 |
| 3 | O1-C2-N3-C4 8°; C2-N3-C4-C5 -78°; O1-C2-N8-C9 150°; C2-N8-C9-C10 -60°; N8 on C9 axial; C10 on C9 equatorial; C11 on C12 equatorial | 1.59 |
| 4 | O1-C2-N3-C4 10°; C2-N3-C4-C5 85°; O1-C2-N8-C9 15°; C2-N8-C9-C10 -73°; N8 on C9 axial; C10 on C9 equatorial; C11 on C12 equatorial | 2.52 |

COC(=O)Oc1c[nH]nn1

| conformer | shape | energy above the lowest (kcal/mol) |
| --- | --- | --- |
| 1 | C1-O2-C3-O4 0°; O2-C3-O5-C6 -180°; C3-O5-C6-C7 0° | 0.00 |
| 2 | C1-O2-C3-O4 -180°; O2-C3-O5-C6 179°; C3-O5-C6-C7 2° | 2.56 |
| 3 | C1-O2-C3-O4 -3°; O2-C3-O5-C6 -10°; C3-O5-C6-C7 113° | 3.64 |